# Enthalpies of homolysis of N#CC[SiH2]CCO (computed, isolated molecules, 298.15 K, ±1.8 kJ/mol)

{"bond": "C-Si", "radicals_formed": "[CH2]C#N + OCC[SiH2]", "enthalpy_of_homolysis_kj_per_mol": 358}
{"bond": "C-C", "radicals_formed": "[CH2][SiH2]CC#N + [CH2]O", "enthalpy_of_homolysis_kj_per_mol": 360}
{"bond": "C-Si", "radicals_formed": "N#CC[SiH2] + [CH2]CO", "enthalpy_of_homolysis_kj_per_mol": 382}
{"bond": "C-H", "radicals_formed": "N#C[CH][SiH2]CCO + [H]", "enthalpy_of_homolysis_kj_per_mol": 390}
{"bond": "Si-H", "radicals_formed": "N#CC[SiH]CCO + [H]", "enthalpy_of_homolysis_kj_per_mol": 391}
{"bond": "C-O", "radicals_formed": "[CH2]C[SiH2]CC#N + [OH]", "enthalpy_of_homolysis_kj_per_mol": 392}
{"bond": "C-H", "radicals_formed": "N#CC[SiH2]C[CH]O + [H]", "enthalpy_of_homolysis_kj_per_mol": 393}
{"bond": "C-H", "radicals_formed": "N#CC[SiH2][CH]CO + [H]", "enthalpy_of_homolysis_kj_per_mol": 409}
{"bond": "O-H", "radicals_formed": "N#CC[SiH2]CC[O] + [H]", "enthalpy_of_homolysis_kj_per_mol": 445}
{"bond": "C-C", "radicals_formed": "[C]#N + [CH2][SiH2]CCO", "enthalpy_of_homolysis_kj_per_mol": 511}